Deprotonation enthalpies (calculated, gas phase, 298.15 K, machine-learned potential, ±0.02 eV)

**COc1cc(F)nc(N)n1**

{"ion_formed": "COc1cc(F)nc([NH-])n1", "atom": "N", "deprotonation_enthalpy_ev": 15.334}

**COc1cc(O)nc(C(C)C)n1**

{"ion_formed": "COc1cc([O-])nc(C(C)C)n1", "atom": "O", "deprotonation_enthalpy_ev": 14.747}

**COc1cc(S(C)(=O)=O)nc(OC(C)=O)n1**

{"ion_formed": "[CH2-]C(=O)Oc1nc(OC)cc(S(C)(=O)=O)n1", "atom": "C", "deprotonation_enthalpy_ev": 15.166}
{"ion_formed": "[CH2-]S(=O)(=O)c1cc(OC)nc(OC(C)=O)n1", "atom": "C", "deprotonation_enthalpy_ev": 15.476}

**COc1cc(SC)nc(S)n1**

{"ion_formed": "COc1cc(SC)nc([S-])n1", "atom": "S", "deprotonation_enthalpy_ev": 14.547}